Geometry (calculated, gas phase, Å, at the energy minimum)

**N#Cc1ccc(CC(=S)OCC2CC2)cc1, C13H13NOS**

Rotational constants (GHz): 0.645, 0.271, 0.212

29
N#Cc1ccc(CC(=S)OCC2CC2)cc1 C13H13NOS
H 0.42 1.52 2.99
C 3.28 -2.12 -1.47
H 4.30 -2.16 -1.82
S -1.94 -1.11 -2.47
C -1.65 0.69 4.45
O 0.31 0.06 -1.73
C -1.58 1.22 0.26
C -2.77 0.60 2.27
C -0.46 1.32 2.40
H -3.67 0.26 2.76
H 0.83 -1.29 -3.20
C -1.55 1.36 -1.25
H 0.46 1.82 0.53
C -2.74 0.78 0.89
H -0.90 2.18 -1.54
H -2.55 1.53 -1.63
H 2.95 -0.14 -2.40
C -0.45 1.49 1.02
C -1.01 0.08 -1.85
H 2.17 -1.39 0.31
C 2.92 -1.11 -0.41
C -1.63 0.87 3.02
C 1.02 -1.13 -2.14
C 2.46 -0.92 -1.83
H 0.61 -1.98 -1.59
H 2.78 -3.08 -1.44
N -1.67 0.54 5.59
H -3.62 0.56 0.31
H 3.70 -0.47 -0.04

**CNC1(B(O)O)NCCCN1, C5H14BN3O2**

Rotational constants (GHz): 1.594, 0.890, 0.796

25
CNC1(B(O)O)NCCCN1 C5H14BN3O2
C 0.77 2.16 -0.91
N 0.41 0.78 -1.19
H 0.87 2.70 -1.85
H 1.03 0.41 -1.90
N -0.38 0.31 1.06
B 2.00 -0.23 0.59
O 3.08 -0.09 -0.21
H -2.37 0.61 1.54
H 0.39 -2.11 0.20
H 1.26 -0.52 2.31
N 0.17 -1.44 -0.52
H -1.43 -2.61 -1.13
C -1.79 0.30 0.68
O 2.14 -0.51 1.91
H 1.71 2.28 -0.35
H 3.90 -0.24 0.27
H -0.12 1.23 1.37
H -1.43 -0.96 -1.76
C -2.17 -1.11 0.26
H -2.07 -1.78 1.11
H -0.03 2.65 -0.35
C -1.25 -1.57 -0.87
H -2.00 0.99 -0.15
C 0.52 -0.11 -0.03
H -3.21 -1.14 -0.07

**OCn1nnc(O)n1, C2H4N4O2**

Rotational constants (GHz): 5.637, 1.434, 1.223

12
OCn1nnc(O)n1 C2H4N4O2
N 1.93 -0.18 0.34
H -2.46 0.36 0.66
C 1.38 0.96 -0.12
N -0.11 -0.43 -0.09
O -2.26 -0.56 0.84
N 0.95 -1.06 0.36
H 2.96 1.93 0.00
H -1.82 -0.84 -1.15
C -1.43 -1.04 -0.16
N 0.09 0.85 -0.40
H -1.28 -2.10 0.00
O 2.05 2.10 -0.28